Enthalpies of isomers, computed (isolated molecules, 298.15 K)

C14H11ClOS (±3 kJ/mol):

isomer: enthalpy above the lowest of these (kJ/mol)
O=C[C@H](/C=C/c1cccs1)c1ccc(Cl)cc1: 28
O=C(/C=C/c1ccc(Cl)cc1)Cc1cccs1: 0

C14H15Cl (±1 kJ/mol):

CC[C@@H]1C=C[C@@H](c2ccc(Cl)cc2)C=C1: 1
CC[C@@H]1C=C[C@H](c2ccc(Cl)cc2)C=C1: 0

C10H16O2 (±0.9 kJ/mol):

COC[C@H]1CC[C@@H](C2CC2)C1=O: 2
COC[C@H]1CC[C@H](C2CC2)C1=O: 0

C10H15N5O2S (±1.2 kJ/mol):

CN(C(=O)Nc1nncs1)[C@H]1CCN[C@@H](C=O)C1: 2
CN(C(=O)Nc1nncs1)[C@H]1CCN[C@H](C=O)C1: 0